# Bond lengths and angles (computed, gas phase, atoms numbered as in the SMILES, hydrogens last)

## CC(=O)/C=C/C(F)(F)F

bond	length (Å)
C1-C2	1.505
C2=O3	1.214
C2-C4	1.487
C4=C5	1.332
C5-C6	1.493
C6-F7	1.331
C6-F8	1.339
C6-F9	1.339
C1-H10	1.090
C1-H11	1.090
C1-H12	1.085
C4-H13	1.081
C5-H14	1.081

angle	value (degrees)
C1-C2-O3	122.0
C1-C2-C4	119.1
O3-C2-C4	118.9
C2-C4-C5	123.6
C4-C5-C6	123.0
C5-C6-F7	113.0
C5-C6-F8	110.7
C5-C6-F9	110.7
F7-C6-F8	107.6
F7-C6-F9	107.6
F8-C6-F9	107.0

## CC(=O)/C=C\NC(C)=O

bond	length (Å)
C1-C2	1.505
C2=O3	1.229
C2-C4	1.460
C4=C5	1.351
C5-N6	1.367
N6-C7	1.384
C7-C8	1.504
C7=O9	1.211
C1-H10	1.091
C1-H11	1.085
C1-H12	1.090
C4-H13	1.079
C5-H14	1.081
N6-H15	1.013
C8-H16	1.085
C8-H17	1.087
C8-H18	1.089

angle	value (degrees)
C1-C2-O3	120.8
C1-C2-C4	116.8
O3-C2-C4	122.5
C2-C4-C5	123.0
C4-C5-N6	123.9
C5-N6-C7	122.0
N6-C7-C8	114.6
N6-C7-O9	122.1
C8-C7-O9	123.3

## CC(=O)/C=C/OC(F)(F)F

bond	length (Å)
C1-C2	1.504
C2=O3	1.215
C2-C4	1.484
C4=C5	1.330
C5-O6	1.372
O6-C7	1.355
C7-F8	1.315
C7-F9	1.330
C7-F10	1.331
C1-H11	1.091
C1-H12	1.085
C1-H13	1.091
C4-H14	1.081
C5-H15	1.081

angle	value (degrees)
C1-C2-O3	122.3
C1-C2-C4	115.9
O3-C2-C4	121.9
C2-C4-C5	119.2
C4-C5-O6	120.0
C5-O6-C7	115.7
O6-C7-F8	107.6
O6-C7-F9	111.8
O6-C7-F10	112.0
F8-C7-F9	109.0
F8-C7-F10	109.0
F9-C7-F10	107.3

## CC(=O)/C=C\OC(F)(F)F

bond	length (Å)
C1-C2	1.504
C2=O3	1.216
C2-C4	1.483
C4=C5	1.333
C5-O6	1.378
O6-C7	1.354
C7-F8	1.315
C7-F9	1.331
C7-F10	1.331
C1-H11	1.085
C1-H12	1.089
C1-H13	1.089
C4-H14	1.080
C5-H15	1.080

angle	value (degrees)
C1-C2-O3	121.4
C1-C2-C4	120.5
O3-C2-C4	118.1
C2-C4-C5	129.2
C4-C5-O6	122.5
C5-O6-C7	115.5
O6-C7-F8	107.7
O6-C7-F9	111.9
O6-C7-F10	111.9
F8-C7-F9	109.0
F8-C7-F10	109.0
F9-C7-F10	107.3

## CC(=O)/C=C/P(C)C

bond	length (Å)
C1-C2	1.509
C2=O3	1.217
C2-C4	1.480
C4=C5	1.342
C5-P6	1.806
P6-C7	1.831
P6-C8	1.839
C1-H9	1.085
C1-H10	1.089
C1-H11	1.090
C4-H12	1.083
C5-H13	1.087
C7-H14	1.089
C7-H15	1.089
C7-H16	1.090
C8-H17	1.089
C8-H18	1.090
C8-H19	1.089

angle	value (degrees)
C1-C2-O3	121.1
C1-C2-C4	119.3
O3-C2-C4	119.5
C2-C4-C5	124.4
C4-C5-P6	126.7
C5-P6-C7	101.4
C5-P6-C8	98.7
C7-P6-C8	100.3

## CC(=O)/C=C\[SiH3]

bond	length (Å)
C1-C2	1.501
C2=O3	1.219
C2-C4	1.483
C4=C5	1.341
C5-Si6	1.879
C1-H7	1.090
C1-H8	1.091
C1-H9	1.085
C4-H10	1.084
C5-H11	1.085
Si6-H12	1.471
Si6-H13	1.471
Si6-H14	1.483

angle	value (degrees)
C1-C2-O3	122.2
C1-C2-C4	117.8
O3-C2-C4	120.0
C2-C4-C5	120.1
C4-C5-Si6	124.9